Calculated geometry (gas phase, Å, at the energy minimum)

CN(C)CN/C(=C/[C@@]12CCN[C@@H]1[C@H](C#N)CCO2)c1nnns1, C14H21N7OS

Rotational constants (GHz): 0.294, 0.209, 0.150

44
C14H21N7OS
H 3.0253 -2.6593 0.5261
H -3.0039 1.3263 0.8851
N -3.8889 -0.4709 -2.9217
H -0.8511 0.5063 2.6694
C 2.3924 -3.4581 -1.2670
N 2.9740 -0.7042 -1.6162
N -4.3833 0.3920 -2.1163
H 0.7525 -2.2180 1.4263
C -2.4541 0.0472 -1.0754
C -1.4885 0.3090 0.0100
H -2.1507 1.6739 2.9767
S -2.3817 -0.9885 -2.4278
H 2.7681 0.6462 -3.2255
H -1.2193 -2.5796 0.1908
C 0.5875 -0.7547 -1.0573
H 3.0457 -1.4569 -2.2945
C 2.3139 0.4329 -2.2614
C 0.2970 2.6832 3.2492
C 2.0412 -1.0926 -0.5705
H -1.5560 3.4136 0.5760
H 0.4121 0.4028 0.8149
H 0.9495 -3.9267 1.0448
C 0.8769 -2.9311 0.6102
O -0.0731 -1.9693 -1.4304
C -1.0553 3.6192 1.5194
C 0.8401 0.0352 -2.3576
H -0.3709 3.0404 4.0489
C 2.1627 -2.5567 -0.1319
H 2.2527 -0.4804 0.3106
H 0.7018 -0.6496 -3.1955
C -1.3918 1.3579 2.2449
H 0.7915 1.7766 3.5971
H -0.2997 4.3832 1.3479
N 2.5924 -4.1695 -2.1567
H 2.4357 1.3118 -1.6250
H -1.7960 4.0169 2.2315
N -0.4150 2.4138 2.0140
H 1.0559 3.4432 3.0752
N -2.0968 0.9383 1.0771
H -0.4754 -3.8297 -0.8249
H 0.1630 0.8792 -2.4716
C -0.1698 0.0077 -0.0066
N -3.5985 0.7046 -1.0646
C -0.3120 -2.8657 -0.3477

CN(C)CN/C(=C/[C@@]12CCN[C@H]1[C@H](C#N)CCO2)c1nnns1, C14H21N7OS

Rotational constants (GHz): 0.319, 0.200, 0.149

44
C14H21N7OS
C 0.5809 2.2870 0.8675
N -1.7208 -1.4739 -2.7404
H -2.4198 -0.4856 -1.0631
C 0.9301 0.7988 0.9274
H -1.5346 2.0265 1.1848
N 0.7251 -3.5850 0.4462
H 0.2941 2.7454 3.5316
C -2.1637 -1.4998 -1.3632
H 2.4596 -0.1591 -0.3328
H -1.2731 -2.7465 -4.3256
C -1.4623 -2.8072 -3.2553
H 0.6447 3.5261 -0.7681
C 1.7974 1.8110 -1.0625
O 1.1969 0.4477 2.2790
C -0.7027 2.5731 1.6316
S 1.9895 -2.0898 1.9839
C -0.2312 -1.3866 0.2435
H -3.0749 -2.0957 -1.3280
N -1.2468 5.1344 1.5541
H -0.7992 0.3991 -2.6021
H 0.3494 0.3780 4.1051
H -0.4031 -0.5385 -4.0474
H 0.3376 -0.9619 -2.4947
H -0.9016 0.5209 -0.2410
N -1.2602 -2.0710 -0.3784
C 0.7517 -2.3230 0.8315
N 2.4197 -3.6969 1.8707
H 1.5373 1.2891 -1.9820
H -0.7546 -0.0236 2.7782
C 0.0431 0.6527 3.0987
H 3.0164 1.2038 0.6535
C -0.1541 -0.0379 0.3017
C 2.1887 0.8189 0.0571
N 0.6023 2.5391 -0.5563
H -0.5934 -3.2884 -2.7842
H -2.3376 -3.4370 -3.0984
C -0.4514 2.0945 3.0734
H 2.6243 2.4875 -1.2801
C -1.0292 3.9989 1.5912
H -1.3646 2.1683 3.6638
H -1.0898 -3.0611 -0.4513
C -0.5836 -0.6017 -2.9749
H 1.3898 2.8016 1.4077
N 1.6739 -4.3320 1.0474

C1CC[C@@H]2C[C@@H]3C[C@H]3C[C@@H]2CC1, C12H20

Rotational constants (GHz): 1.815, 0.686, 0.588

32
C12H20
C 1.4694 -1.6737 0.3230
C -0.2378 2.2237 -1.3345
H 0.7458 0.3238 -1.4024
C -0.7069 -0.5922 0.5588
C 0.2235 0.6583 0.6751
H -0.3758 1.4509 1.1353
C 1.4530 0.3840 1.6334
C 0.0142 -1.8554 -0.0252
H 2.3819 -3.1525 1.7794
H -2.1885 2.4068 -2.2035
H 0.1143 2.4023 -2.3532
H -0.1110 3.1671 -0.7987
C 0.6676 1.1646 -0.7108
H -3.0364 0.2638 -1.9220
H 1.2787 0.8297 2.6145
H 1.9593 -1.0102 -0.3796
C 2.5182 -2.2132 1.2622
C -1.7291 1.8695 -1.3723
H -0.9702 -0.8544 1.5871
C -2.0403 0.3769 -1.4902
C -2.0467 -0.3353 -0.1365
H -2.2200 2.2411 -0.4693
H 3.5378 -2.0065 0.9681
H 2.3470 0.8504 1.2167
H -2.5390 -1.3061 -0.2481
H 1.6732 1.5852 -0.6407
H 0.8335 -1.5487 2.3588
H -2.6839 0.2510 0.5325
H -0.1382 -1.9319 -1.1046
C 1.5853 -1.1144 1.7089
H -0.4265 -2.7465 0.4262
H -1.3525 -0.1080 -2.1883

C1CC[C@@H]2C[C@H]3C[C@H]3C[C@@H]2CC1, C12H20

Rotational constants (GHz): 1.793, 0.708, 0.600

32
C12H20
H -1.3089 3.3669 1.5053
H -2.2106 1.9511 1.0368
H -1.0661 -0.8177 -1.4935
H 0.5866 -0.3566 2.3495
H -0.9898 3.3648 -0.7897
C -0.4836 -0.0932 -0.9119
H -0.2580 -2.3615 1.6619
C -0.6389 2.4417 -0.3250
C -0.5890 -0.5424 0.5565
H -0.8731 1.5181 -2.2559
H -1.6329 -0.4363 0.8723
C 1.6985 -1.4229 -1.0247
C -0.3668 1.5365 2.0819
H 0.9606 -0.0502 -2.5012
C 1.1852 -2.7729 -1.4320
H 1.5156 0.6967 -1.0252
C -0.2419 -2.0320 0.6218
H 1.9033 -3.5257 -1.7211
H 2.7764 -1.3291 -1.0108
C 0.2900 0.2772 1.5101
C 0.9624 -0.1609 -1.4133
H 0.4519 2.5144 -0.2990
C -1.0898 1.2790 -1.2107
H -2.1787 1.2091 -1.1312
H 0.4202 2.1680 2.5004
H 0.2458 -2.8099 -1.9683
C -1.1990 2.3611 1.0961
H 1.8261 -2.8251 0.6744
H -1.0084 1.2568 2.9207
H -1.0212 -2.5968 0.1038
C 1.1134 -2.3535 0.0125
H 1.2207 0.5454 1.0095

CC(=O)[C@@]1(CN)C[C@@H](/C=N/c2ccc[nH]2)[C@H](/C(S)=N\O)[C@H]1B(O)O, C14H21BN4O4S

Rotational constants (GHz): 0.343, 0.134, 0.121

45
C14H21BN4O4S
C -0.3397 1.0750 1.0095
H -1.8276 -1.2839 0.5110
H 2.1418 1.0879 -0.6088
S 2.4947 -1.9203 -0.9889
H -3.2043 -3.1679 0.6351
H -1.4399 -6.6412 2.5264
C 0.3708 -0.0113 -0.9943
H 2.0794 3.7752 -3.0234
H 3.0581 1.7084 1.1317
N -0.3246 -2.5260 1.2283
O 1.9745 3.3451 -2.1719
H 0.8637 3.5336 1.7444
H -3.7421 -5.6787 1.4716
C 1.0844 -1.1254 -1.7082
C 1.4254 2.9470 1.0166
C 0.1480 -0.2818 0.5047
H 1.8562 -2.3282 0.1201
O -0.9149 2.9907 -1.6176
C 1.1316 1.3269 -0.9639
C -0.7720 -1.4215 0.7673
H -0.1739 1.2021 2.0801
O -0.2125 -0.8108 -3.4968
C 0.4316 2.1318 0.1588
O 1.0615 1.7063 -3.5683
H 1.1136 -0.5074 0.9582
C -0.6276 3.0499 -0.4396
H -1.5110 3.5825 1.4647
H -0.3112 -1.2689 -4.3357
C -1.6453 -5.6809 2.0904
H 0.2730 -4.7973 2.2995
N 2.4256 2.1929 1.7529
H -0.5997 0.1288 -1.4769
H 0.5538 0.8878 -3.6132
N -0.6795 -4.7231 1.9936
C -2.8009 -5.1638 1.5488
H 2.0042 1.5014 2.3583
H 1.9454 3.6478 0.3636
B 1.3216 2.1461 -2.3122
C -1.3402 4.0102 0.4781
C -2.5192 -3.8460 1.1135
N 0.8286 -1.5560 -2.8877
H -0.7132 4.8939 0.6068
C -1.1904 -3.5978 1.4058
H -2.2796 4.3116 0.0247
H -1.4182 1.1554 0.8429

CC(=O)[C@@]1(CN)C[C@@H](/C=N\c2ccc[nH]2)[C@@H](/C(S)=N\O)[C@@H]1B(O)O, C14H21BN4O4S

Rotational constants (GHz): 0.286, 0.194, 0.148

45
C14H21BN4O4S
H 3.5985 -1.1024 0.4725
C -0.3098 -0.6490 0.1164
C 0.5570 0.0797 1.1518
H 0.7657 -4.8322 -2.0081
H -0.0198 4.0756 0.5841
B 0.7395 2.7237 1.8117
C -2.1616 2.1925 -0.0224
C -1.5891 0.1011 -2.0018
H -2.3579 0.8515 -2.1701
C 0.4932 -3.8215 -2.2567
H 2.0564 0.8040 -0.2284
O 1.5674 2.5879 2.8703
S -3.3345 1.0247 0.5885
H 0.4056 0.5403 -1.4959
C 2.0157 0.1788 0.6726
H 2.4046 -2.8792 -2.9197
N 0.6195 -1.6969 -2.8794
C -0.1116 1.4857 1.2434
C 1.3551 -2.8461 -2.6886
N 2.5901 -1.1520 0.4970
H -0.9432 -2.0965 2.4157
H 2.5896 0.6987 1.4373
C -0.5377 0.4139 -0.9609
H -1.7297 -3.7430 -1.9267
H 0.1421 -1.5610 -0.2668
O -1.5694 4.2407 -0.6862
H 0.3133 -2.3896 3.6405
H -0.2120 2.5235 -0.6913
H 2.2896 -1.5799 -0.3699
H -1.2705 -0.9265 0.5563
C 0.5999 -0.6166 2.5112
H 0.6482 -2.6485 1.9039
N -1.6851 -0.9534 -2.7158
N -2.6014 3.3749 -0.2419
O 1.0437 -0.0284 3.4815
H -2.0397 5.0737 -0.7711
C 0.1231 -2.0332 2.6332
H 0.9533 -0.8640 -3.3279
C -0.8153 -3.2608 -2.2230
H 1.5219 1.6894 3.2353
C -0.7013 -1.9458 -2.6027
H -4.3567 1.8886 0.5644
C -0.7382 1.7315 -0.1659
H -0.9423 1.3730 1.9522
O 0.6338 3.9732 1.2817